Vibrations of CN(C)c1nc(N)c[nH]1, C5H10N4, computed (isolated molecules, harmonic):

Harmonic vibrations (cm^-1): 45, 142, 175, 182, 200, 233, 281, 285, 367, 395, 409, 538, 591, 612, 661, 720, 737, 784, 949, 1017, 1040, 1084, 1097, 1121, 1130, 1178, 1236, 1282, 1296, 1360, 1424, 1447, 1473, 1496, 1498, 1510, 1517, 1520, 1628, 1636, 1668, 2984, 2998, 3082, 3102, 3132, 3169, 3290, 3555, 3655, 3704
Zero-point energy: 101.0 kcal/mol
Entropy at 298.15 K (vibrations below 60 cm^-1 counted as 60): 395.8 J/(mol K)
Rotational constants (GHz): 3.792, 1.133, 0.890